## Calculated enthalpies of homolysis (isolated molecules, 298.15 K, ±2 kJ/mol)

### O=CC1(O)CCOC1

{"bond": "C-C", "radicals_formed": "[CH]=O + O[C]1CCOC1", "enthalpy_of_homolysis_kj_per_mol": 347.2}
{"bond": "C-O", "radicals_formed": "O=C[C]1CCOC1 + [OH]", "enthalpy_of_homolysis_kj_per_mol": 365.7}
{"bond": "C-H", "radicals_formed": "O=[C]C1(O)CCOC1 + [H]", "enthalpy_of_homolysis_kj_per_mol": 385.8}
{"bond": "C-H", "radicals_formed": "O=CC1(O)[CH]OCC1 + [H]", "enthalpy_of_homolysis_kj_per_mol": 389.5}
{"bond": "C-H", "radicals_formed": "O=CC1(O)C[CH]OC1 + [H]", "enthalpy_of_homolysis_kj_per_mol": 396.7}
{"bond": "C-H", "radicals_formed": "O=CC1(O)[CH]COC1 + [H]", "enthalpy_of_homolysis_kj_per_mol": 414.3}
{"bond": "O-H", "radicals_formed": "[O]C1(C=O)CCOC1 + [H]", "enthalpy_of_homolysis_kj_per_mol": 451.3}

### O=CC1CC2SCOC12

{"bond": "C-C", "radicals_formed": "[CH]=O + [CH]1CC2SCOC12", "enthalpy_of_homolysis_kj_per_mol": 348.0}
{"bond": "C-H", "radicals_formed": "O=[C]C1CC2SCOC12 + [H]", "enthalpy_of_homolysis_kj_per_mol": 376.7}
{"bond": "C-H", "radicals_formed": "O=C[C]1CC2SCOC12 + [H]", "enthalpy_of_homolysis_kj_per_mol": 381.9}
{"bond": "C-H", "radicals_formed": "O=CC1CC2S[CH]OC12 + [H]", "enthalpy_of_homolysis_kj_per_mol": 387.9}
{"bond": "C-H", "radicals_formed": "O=CC1C[C]2SCOC21 + [H]", "enthalpy_of_homolysis_kj_per_mol": 409.3}
{"bond": "C-H", "radicals_formed": "O=CC1CC2SCO[C]12 + [H]", "enthalpy_of_homolysis_kj_per_mol": 411.5}
{"bond": "C-H", "radicals_formed": "O=CC1[CH]C2SCOC12 + [H]", "enthalpy_of_homolysis_kj_per_mol": 420.6}